Electron affinities of radicals (computed, gas phase, 298.15 K, ±2 kJ/mol)

radical: anion | electron affinity (kJ/mol)
- C[C](N)C(=O)OCC(C)(C)C: C[C-](N)C(=O)OCC(C)(C)C | 94
- CC([NH])C(=O)OCC(C)(C)C: CC([NH-])C(=O)OCC(C)(C)C | 130
- [O]Cc1ccnc(F)n1: [O-]Cc1ccnc(F)n1 | 255